**Tautomers, calculated (isolated molecules, 298.15 K, from a machine-learned potential, ±0.6 kcal/mol)**

tautomer A: tautomer B | ΔH (A to B) (kcal/mol) | ΔG (A to B) (kcal/mol)
- C#Cc1ccc2ccc(OC(C)=O)cc2n1: C#Cc1ccc2ccc(OC(=C)O)cc2n1 | 24.5 | 25.0
- C#Cc1ccc2ccc(S)cc2n1: C#Cc1ccc2ccc(=S)cc-2[nH]1 | 15.2 | 15.5
- C#Cc1ccc2ccc(S)cc2n1: C#Cc1ccc2c(n1)CC(=S)C=C2 | 15.8 | 15.8
- C=Cc1ccc2ccc(C(C)=O)nc2c1: C=Cc1ccc2ccc(C(=C)O)nc2c1 | 7.7 | 8.5